Calculated conformers (isolated molecules, atoms numbered as in the SMILES, hydrogens last, machine-learned potential, ±0.004 eV)

COC(=O)O[C@@H](NC(=O)[C@H]1CCOC1)[C@@H](B(O)O)c1nc(Br)ns1:

| conformer | shape | ΔE (eV) |
| --- | --- | --- |
| 1 | C1-O2-C3-O4 0°; O2-C3-O5-C6 -175°; C3-O5-C6-N7 141°; O5-C6-N7-C8 -92°; C6-N7-C8-O9 12° | 0.000 |
| 2 | C1-O2-C3-O4 0°; O2-C3-O5-C6 -176°; C3-O5-C6-N7 160°; O5-C6-N7-C8 -83°; C6-N7-C8-O9 -12°; hydrogen bond N7-H···N20 2.11 Å | 0.077 |
| 3 | C1-O2-C3-O4 0°; O2-C3-O5-C6 -177°; C3-O5-C6-N7 80°; O5-C6-N7-C8 -145°; C6-N7-C8-O9 4° | 0.140 |
| 4 | C1-O2-C3-O4 -1°; O2-C3-O5-C6 -178°; C3-O5-C6-N7 157°; O5-C6-N7-C8 -113°; C6-N7-C8-O9 10° | 0.154 |
| 5 | C1-O2-C3-O4 -2°; O2-C3-O5-C6 -4°; C3-O5-C6-N7 164°; O5-C6-N7-C8 -158°; C6-N7-C8-O9 -3° | 0.273 |

COC(=O)O[C@@H](NC(=O)[C@H]1CCOC1)[C@H](B(O)O)c1nc(Br)ns1:

| conformer | shape | ΔE (eV) |
| --- | --- | --- |
| 1 | C1-O2-C3-O4 -1°; O2-C3-O5-C6 179°; C3-O5-C6-N7 154°; O5-C6-N7-C8 -146°; C6-N7-C8-O9 9°; hydrogen bond O18-H···N20 1.92 Å | 0.000 |
| 2 | C1-O2-C3-O4 1°; O2-C3-O5-C6 -175°; C3-O5-C6-N7 79°; O5-C6-N7-C8 -144°; C6-N7-C8-O9 8°; hydrogen bond N7-H···O17 2.18 Å | 0.089 |
| 3 | C1-O2-C3-O4 0°; O2-C3-O5-C6 -174°; C3-O5-C6-N7 79°; O5-C6-N7-C8 -147°; C6-N7-C8-O9 8°; hydrogen bond N7-H···O17 2.18 Å | 0.112 |
| 4 | C1-O2-C3-O4 2°; O2-C3-O5-C6 -176°; C3-O5-C6-N7 87°; O5-C6-N7-C8 -169°; C6-N7-C8-O9 11° | 0.171 |
| 5 | C1-O2-C3-O4 1°; O2-C3-O5-C6 -179°; C3-O5-C6-N7 69°; O5-C6-N7-C8 -113°; C6-N7-C8-O9 -16°; hydrogen bond N7-H···O17 2.17 Å | 0.226 |

C=C[C@@H]1C[C@@H](S)OC1=O:

| conformer | shape | ΔE (eV) |
| --- | --- | --- |
| 1 | C1-C2-C3-C4 -15°; C4-C5-S6-H17 174° | 0.000 |
| 2 | C1-C2-C3-C4 -120°; C4-C5-S6-H17 174° | 0.018 |
| 3 | C1-C2-C3-C4 115°; C4-C5-S6-H17 174° | 0.053 |
| 4 | C1-C2-C3-C4 116°; C4-C5-S6-H17 -170° | 0.055 |
| 5 | C1-C2-C3-C4 -17°; C4-C5-S6-H17 -63° | 0.085 |

C=C[C@@H]1C[C@H](S)OC1=O:

| conformer | shape | ΔE (eV) |
| --- | --- | --- |
| 1 | C1-C2-C3-C4 -15°; C4-C5-S6-H17 170° | 0.000 |
| 2 | C1-C2-C3-C4 -118°; C4-C5-S6-H17 171° | 0.016 |
| 3 | C1-C2-C3-C4 -127°; C4-C5-S6-H17 -177° | 0.032 |
| 4 | C1-C2-C3-C4 -118°; C4-C5-S6-H17 -48° | 0.034 |
| 5 | C1-C2-C3-C4 -10°; C4-C5-S6-H17 176° | 0.049 |

C(=N/c1cc2nccnc2cn1)/c1ccccc1:

| conformer | shape | ΔE (eV) |
| --- | --- | --- |
| 1 | C1-N2-C3-C4 124°; N2-C1-C13-C14 -26° | 0.000 |
| 2 | C1-N2-C3-C4 77°; N2-C1-C13-C14 32° | 0.005 |
| 3 | C1-N2-C3-C4 -76°; N2-C1-C13-C14 148° | 0.006 |
| 4 | C1-N2-C3-C4 169°; N2-C1-C13-C14 -113° | 0.233 |

CCC(CO)CO:

| conformer | shape | ΔE (eV) |
| --- | --- | --- |
| 1 | C1-C2-C3-C4 57°; C2-C3-C4-O5 50°; C3-C4-O5-H16 50°; C2-C3-C6-O7 -67°; C3-C6-O7-H19 -176°; hydrogen bond O5-H···O7 2.02 Å | 0.000 |
| 2 | C1-C2-C3-C4 -76°; C2-C3-C4-O5 163°; C3-C4-O5-H16 51°; C2-C3-C6-O7 178°; C3-C6-O7-H19 -176°; hydrogen bond O5-H···O7 1.99 Å | 0.012 |
| 3 | C1-C2-C3-C4 61°; C2-C3-C4-O5 62°; C3-C4-O5-H16 178°; C2-C3-C6-O7 -55°; C3-C6-O7-H19 -47°; hydrogen bond O7-H···O5 2.01 Å | 0.019 |
| 4 | C1-C2-C3-C4 -66°; C2-C3-C4-O5 -174°; C3-C4-O5-H16 -174°; C2-C3-C6-O7 160°; C3-C6-O7-H19 48°; hydrogen bond O7-H···O5 2.00 Å | 0.050 |
| 5 | C1-C2-C3-C4 57°; C2-C3-C4-O5 56°; C3-C4-O5-H16 171°; C2-C3-C6-O7 172°; C3-C6-O7-H19 174° | 0.062 |